Computed vibrations of OB(O)/N=C\C=C/C1CCC1, C7H12BNO2 (gas phase, harmonic)

Harmonic vibrations (cm^-1): 25, 40, 48, 74, 110, 183, 189, 261, 362, 395, 430, 455, 504, 557, 567, 617, 656, 722, 771, 785, 802, 808, 912, 940, 951, 976, 978, 1014, 1017, 1037, 1040, 1062, 1103, 1190, 1207, 1239, 1256, 1259, 1273, 1284, 1287, 1337, 1362, 1410, 1427, 1473, 1483, 1492, 1517, 1676, 1730, 3057, 3060, 3072, 3078, 3099, 3120, 3123, 3128, 3138, 3162, 3867, 3889
Zero-point energy: 503 kJ/mol
Entropy at 298.15 K (vibrations below 60 cm^-1 counted as 60): 450.2 J/(mol K)
Rotational constants (GHz): 3.551, 0.368, 0.358